Bond strengths (computed, gas phase, 298.15 K, some bonds left out, from a machine-learned potential, ±0.5 kcal/mol):

CC#CC1C(=O)OCC1C1CC1

bond: radicals formed; bond dissociation enthalpy (kcal/mol)
C-C: [CH3] + [C]#CC1C(=O)OCC1C1CC1; 126.5
C-C: [C]#CC + O=C1[CH]C(C2CC2)CO1; 118.1
C-H: CC#CC1C(=O)OCC1C1[CH]C1 + [H]; 109.1
C-H: CC#CC1C(=O)OCC1[C]1CC1 + [H]; 106.7
C-C: CC#CC1[CH]COC1=O + [CH]1CC1; 100.0
C-H: CC#CC1C(=O)O[CH]C1C1CC1 + [H]; 98.5
C-H: CC#CC1[C](C2CC2)COC1=O + [H]; 96.9
C-H: [CH2]C#CC1C(=O)OCC1C1CC1 + [H]; 91.2
C-H: CC#C[C]1C(=O)OCC1C1CC1 + [H]; 83.4

CC(C)(C)CCCOc1ccccc1

C-H: CC(C)(C)CCCOc1cc[c]cc1 + [H]; 113.7
C-H: CC(C)(C)CCCOc1[c]cccc1 + [H]; 112.5
C-H: CC(C)(C)CCCOc1c[c]ccc1 + [H]; 112.3
C-O: CC(C)(C)CCC[O] + [c]1ccccc1; 101.9
C-H: [CH2]C(C)(C)CCCOc1ccccc1 + [H]; 101.9
C-H: CC(C)(C)C[CH]COc1ccccc1 + [H]; 99.8
C-H: CC(C)(C)[CH]CCOc1ccccc1 + [H]; 99.6
C-H: CC(C)(C)CC[CH]Oc1ccccc1 + [H]; 96.4
C-C: [CH2]C(C)(C)C + [CH2]COc1ccccc1; 90.1
C-C: [CH2]CC(C)(C)C + [CH2]Oc1ccccc1; 87.6
C-C: [CH3] + C[C](C)CCCOc1ccccc1; 87.0
C-C: C[C](C)C + [CH2]CCOc1ccccc1; 86.1
C-O: [CH2]CCC(C)(C)C + [O]c1ccccc1; 67.8

O=CC1CCN(Br)CC1

C-H: O=CC1[CH]CN(Br)CC1 + [H]; 99.2
C-H: O=[C]C1CCN(Br)CC1 + [H]; 88.1
C-H: O=C[C]1CCN(Br)CC1 + [H]; 86.0
C-C: [CH]=O + BrN1CC[CH]CC1; 81.1
Br-N: O=CC1CC[N]CC1 + [Br]; 47.7

CCCOc1cccc([N+](=O)[O-])c1

C-H: CCCOc1cc[c]c([N+](=O)[O-])c1 + [H]; 116.4
C-H: CCCOc1[c]c([N+](=O)[O-])ccc1 + [H]; 115.5
C-H: CCCOc1[c]ccc([N+](=O)[O-])c1 + [H]; 113.8
C-H: CCCOc1c[c]cc([N+](=O)[O-])c1 + [H]; 113.4
C-O: CCC[O] + O=[N+]([O-])c1c[c]ccc1; 103.4
C-H: [CH2]CCOc1cccc([N+](=O)[O-])c1 + [H]; 101.9
C-H: C[CH]COc1cccc([N+](=O)[O-])c1 + [H]; 100.2
C-H: CC[CH]Oc1cccc([N+](=O)[O-])c1 + [H]; 97.3
C-C: [CH3] + [CH2]COc1cccc([N+](=O)[O-])c1; 91.0
C-C: [CH2]C + [CH2]Oc1cccc([N+](=O)[O-])c1; 88.9
C-N: CCCOc1c[c]ccc1 + O=[N+][O-]; 73.9
C-O: [CH2]CC + [O]c1cccc([N+](=O)[O-])c1; 71.1

CN(C)c1cnc(Br)nc1

C-H: CN(C)c1[c]nc(Br)nc1 + [H]; 104.9
C-N: C[N]C + Brc1nc[c]cn1; 97.0
C-H: [CH2]N(C)c1cnc(Br)nc1 + [H]; 91.0
C-Br: CN(C)c1cn[c]nc1 + [Br]; 78.8
C-N: [CH3] + C[N]c1cnc(Br)nc1; 71.5